Geometry, calculated (isolated molecules, Å, at the energy minimum)

27
C13H12FN
H -1.5128 2.1712 -2.1700
C 1.6711 0.1313 -2.3636
H -2.1798 0.9166 0.3241
C -1.3175 1.0518 0.9787
H -0.3365 -3.4337 0.0544
H 2.5736 -0.4587 -2.4602
C 0.6549 -1.6605 2.7685
H -1.4288 -1.2591 -0.4603
H 1.9503 0.5072 -0.2688
C -0.5982 1.5925 -2.1852
C -0.7198 -0.2861 1.3149
C -0.2421 -2.5899 0.7212
H -0.7769 2.9581 0.1270
C 0.0373 -0.4504 2.4749
F 1.1011 -3.8811 2.1506
H 0.5478 2.1377 0.9469
C -0.3072 1.9864 0.2867
C 1.3232 0.6773 -1.1338
C -0.1672 1.0086 -3.3691
C -0.8508 -1.3700 0.4477
H -1.6737 1.5364 1.8888
C 0.5040 -2.7081 1.8784
H -0.7430 1.1302 -4.2777
H 1.2389 -1.7987 3.6661
H 0.1450 0.3786 3.1632
C 0.1581 1.4302 -1.0269
N 0.9490 0.2821 -3.4765
SMILES: Fc1ccc(CCc2ccncc2)cc1